## Conformers, calculated (isolated molecules, atoms numbered as in the SMILES, hydrogens last, machine-learned potential, ±0.004 eV)

### N#CCCC(=S)OCc1ccncc1

conformer	shape	relative energy (eV)
1	C2-C3-C4-C5 59°; C3-C4-C5-S6 80°; C4-C5-O7-C8 174°; C5-O7-C8-C9 -173°; O7-C8-C9-C10 55°	0.000
2	C2-C3-C4-C5 65°; C3-C4-C5-S6 63°; C4-C5-O7-C8 179°; C5-O7-C8-C9 -76°; O7-C8-C9-C10 -33°	0.009
3	C2-C3-C4-C5 -55°; C3-C4-C5-S6 151°; C4-C5-O7-C8 176°; C5-O7-C8-C9 -168°; O7-C8-C9-C10 58°	0.029
4	C2-C3-C4-C5 178°; C3-C4-C5-S6 103°; C4-C5-O7-C8 178°; C5-O7-C8-C9 180°; O7-C8-C9-C10 106°	0.080

### c1ccc(CCC[C@@]23CCCCC[C@@H]2CCC3)cc1

conformer	shape	relative energy (eV)
1	C3-C4-C5-C6 -107°; C4-C5-C6-C7 60°; C5-C6-C7-C8 174°; C6-C7-C8-C9 61°	0.000
2	C3-C4-C5-C6 -74°; C4-C5-C6-C7 -63°; C5-C6-C7-C8 179°; C6-C7-C8-C9 60°	0.007
3	C3-C4-C5-C6 67°; C4-C5-C6-C7 60°; C5-C6-C7-C8 174°; C6-C7-C8-C9 -80°	0.016
4	C3-C4-C5-C6 -69°; C4-C5-C6-C7 -66°; C5-C6-C7-C8 166°; C6-C7-C8-C9 -80°	0.020
5	C3-C4-C5-C6 106°; C4-C5-C6-C7 -66°; C5-C6-C7-C8 163°; C6-C7-C8-C9 50°	0.041

### c1ccc(CCC[C@@]23CCCCC[C@H]2CCC3)cc1

conformer	shape	relative energy (eV)
1	C3-C4-C5-C6 66°; C4-C5-C6-C7 63°; C5-C6-C7-C8 -170°; C6-C7-C8-C9 170°	0.000
2	C3-C4-C5-C6 -70°; C4-C5-C6-C7 -63°; C5-C6-C7-C8 177°; C6-C7-C8-C9 60°	0.028
3	C3-C4-C5-C6 -92°; C4-C5-C6-C7 176°; C5-C6-C7-C8 62°; C6-C7-C8-C9 46°	0.032
4	C3-C4-C5-C6 73°; C4-C5-C6-C7 58°; C5-C6-C7-C8 173°; C6-C7-C8-C9 58°	0.046
5	C3-C4-C5-C6 44°; C4-C5-C6-C7 60°; C5-C6-C7-C8 67°; C6-C7-C8-C9 46°	0.047

### C1CCc2nnoc2CC1

conformer	shape	relative energy (eV)
1	differs in other angles	0.000
2	differs in other angles	0.069

### N#C[C@@]12C[C@@H](S(N)(=O)=O)C[C@@H]1CCCCCN2

conformer	shape	relative energy (eV)
1	C4-C5-S6-N7 73°; C5-S6-N7-H21 -101°	0.000
2	C4-C5-S6-N7 63°; C5-S6-N7-H21 117°	0.001
3	C4-C5-S6-N7 -60°; C5-S6-N7-H21 -115°	0.002
4	C4-C5-S6-N7 -179°; C5-S6-N7-H21 115°	0.005
5	C4-C5-S6-N7 58°; C5-S6-N7-H21 113°	0.040

### CC(=O)OCNC(=O)COS(C)(=O)=O

conformer	shape	relative energy (eV)
1	C1-C2-O4-C5 -175°; C2-O4-C5-N6 63°; O4-C5-N6-C7 80°; C5-N6-C7-O8 21°; N6-C7-C9-O10 21°	0.000
2	C1-C2-O4-C5 179°; C2-O4-C5-N6 70°; O4-C5-N6-C7 96°; C5-N6-C7-O8 4°; N6-C7-C9-O10 -3°	0.111
3	C1-C2-O4-C5 -180°; C2-O4-C5-N6 70°; O4-C5-N6-C7 92°; C5-N6-C7-O8 1°; N6-C7-C9-O10 -3°	0.116
4	C1-C2-O4-C5 -178°; C2-O4-C5-N6 179°; O4-C5-N6-C7 -91°; C5-N6-C7-O8 -2°; N6-C7-C9-O10 -19°; hydrogen bond N6-H···O13 2.13 Å	0.165
5	C1-C2-O4-C5 177°; C2-O4-C5-N6 -169°; O4-C5-N6-C7 71°; C5-N6-C7-O8 -165°; N6-C7-C9-O10 180°	0.284